Electron affinities of radicals, calculated (gas phase, 298.15 K, ±0.5 kcal/mol)

radical	anion	electron affinity (kcal/mol)
CC(=O)[CH]N(C)C(=O)CC(=O)O	CC(=O)[CH-]N(C)C(=O)CC(=O)O	64.0
CC(=O)CN(C)C(=O)[CH]C(=O)O	CC(=O)CN(C)C(=O)[CH-]C(=O)O	72.1
CC(=O)CN(C)C(=O)CC([O])=O	CC(=O)CN(C)C(=O)CC(=O)[O-]	95.9